A distorted molecule, computed forces (meV/Å, ±9) and positions (Å). Atoms in the order of the SMILES, hydrogens last

CC(=O)OCCCc1ccc(F)cc1

Energy above the relaxed shape: 11927 meV

{"atoms": ["C", "C", "O", "O", "C", "C", "C", "C", "C", "C", "C", "F", "C", "C", "H", "H", "H", "H", "H", "H", "H", "H", "H", "H", "H", "H", "H"],
 "forces": [[-455.0, 1086.0, -3451.0], [-5655.0, 5891.0, -3108.0], [5190.0, -5236.0, 3385.0], [1140.0, 6189.0, 13223.0], [-2485.0, 8100.0, -11087.0], [-3519.0, 4287.0, 1773.0], [-10195.0, -7382.0, 5962.0], [-292.0, -6550.0, -2441.0], [-242.0, 5451.0, 5115.0], [1368.0, -7342.0, -4129.0], [3060.0, -5319.0, -13701.0], [-91.0, 762.0, 1027.0], [-2744.0, -1909.0, 17524.0], [1182.0, 10624.0, -5889.0], [-91.0, -47.0, 724.0], [-298.0, -573.0, 1557.0], [1300.0, -2989.0, -846.0], [-1044.0, -11234.0, -243.0], [1920.0, -934.0, 722.0], [1446.0, -206.0, -1621.0], [1110.0, -3100.0, -771.0], [270.0, 2238.0, 3291.0], [10317.0, 5150.0, -8208.0], [142.0, -302.0, -1297.0], [-885.0, 1691.0, 1789.0], [344.0, 430.0, -3385.0], [-792.0, 1226.0, 4086.0]],
 "positions": [[-1.603, 2.699, 2.804], [-1.74, 2.226, 1.237], [-2.589, 3.086, 0.505], [-1.395, 0.995, 0.775], [-1.383, 0.606, -0.386], [-0.274, 1.115, -1.299], [1.093, 0.871, -0.783], [1.176, -0.591, -0.609], [1.409, -1.42, -1.931], [1.555, -2.692, -1.725], [1.336, -3.513, -0.551], [1.488, -4.84, -0.737], [1.142, -2.796, 0.368], [0.875, -1.558, 0.497], [-0.563, 2.556, 3.061], [-2.301, 1.97, 3.13], [-2.041, 3.818, 2.97], [-1.551, -0.268, -0.235], [-2.395, 1.023, -0.921], [-0.778, 0.766, -2.176], [-0.567, 2.35, -1.199], [1.134, 1.177, 0.17], [1.714, 1.192, -1.303], [1.696, -0.775, -2.718], [1.916, -3.394, -2.635], [1.026, -3.261, 1.575], [0.755, -1.014, 1.316]]}